# Calculated conformers (gas phase, atoms numbered as in the SMILES, hydrogens last, machine-learned potential, ±0.1 kcal/mol)

## NC[C@H]1CCC[C@@H](C2CC2)N1

| conformer | shape | energy above the lowest (kcal/mol) |
| --- | --- | --- |
| 1 | H12-N1-C2-C3 167°; N1-C2-C3-C4 177°; C6-C7-C8-C9 -156°; C2 on C3 equatorial; C8 on C7 equatorial | 0.00 |
| 2 | H12-N1-C2-C3 88°; N1-C2-C3-C4 -175°; C6-C7-C8-C9 -155°; C2 on C3 equatorial; C8 on C7 equatorial | 0.84 |
| 3 | H12-N1-C2-C3 -45°; N1-C2-C3-C4 -60°; C6-C7-C8-C9 -86°; C2 on C3 equatorial; C8 on C7 equatorial | 1.10 |
| 4 | H12-N1-C2-C3 166°; N1-C2-C3-C4 178°; C6-C7-C8-C9 151°; C2 on C3 equatorial; C8 on C7 equatorial | 1.31 |
| 5 | H12-N1-C2-C3 52°; N1-C2-C3-C4 171°; C6-C7-C8-C9 -156°; C2 on C3 equatorial; C8 on C7 equatorial | 2.46 |

## COC(=O)c1cccc2[nH]cc(N(C)[C@H]3CN[C@@H]4NCC[C@@H]43)c12

| conformer | shape | energy above the lowest (kcal/mol) |
| --- | --- | --- |
| 1 | C1-O2-C3-O4 0°; O2-C3-C5-C6 -82°; C11-C12-N13-C14 -84°; C12-N13-C15-C16 57° | 0.00 |
| 2 | C1-O2-C3-O4 1°; O2-C3-C5-C6 51°; C11-C12-N13-C14 -86°; C12-N13-C15-C16 58°; hydrogen bond N17-H···O4 2.16 Å | 0.28 |
| 3 | C1-O2-C3-O4 5°; O2-C3-C5-C6 -98°; C11-C12-N13-C14 -88°; C12-N13-C15-C16 56° | 1.65 |
| 4 | C1-O2-C3-O4 0°; O2-C3-C5-C6 -51°; C11-C12-N13-C14 -87°; C12-N13-C15-C16 55° | 1.66 |

## CC(=O)Oc1cnc(S)cn1

| conformer | shape | energy above the lowest (kcal/mol) |
| --- | --- | --- |
| 1 | C1-C2-O4-C5 178°; C2-O4-C5-C6 67°; N7-C8-S9-H16 -1° | 0.00 |
| 2 | C1-C2-O4-C5 -178°; C2-O4-C5-C6 -58°; N7-C8-S9-H16 1° | 0.01 |
| 3 | C1-C2-O4-C5 -178°; C2-O4-C5-C6 -56°; N7-C8-S9-H16 179° | 0.68 |
| 4 | C1-C2-O4-C5 19°; C2-O4-C5-C6 -134°; N7-C8-S9-H16 -2° | 3.32 |

## O=C(Nc1c[nH]nn1)[C@H]1CCNC[C@H](CO)C1

| conformer | shape | energy above the lowest (kcal/mol) |
| --- | --- | --- |
| 1 | O1-C2-N3-C4 -4°; C2-N3-C4-C5 3°; O1-C2-C9-C10 -16°; C13-C14-C15-O16 -168°; C14-C15-O16-H32 -168°; hydrogen bond N3-H···O16 2.11 Å | 0.00 |
| 2 | O1-C2-N3-C4 -3°; C2-N3-C4-C5 6°; O1-C2-C9-C10 -18°; C13-C14-C15-O16 -165°; C14-C15-O16-H32 -71°; hydrogen bond N3-H···O16 2.12 Å | 2.63 |
| 3 | O1-C2-N3-C4 -1°; C2-N3-C4-C5 1°; O1-C2-C9-C10 -45°; C13-C14-C15-O16 49°; C14-C15-O16-H32 -77° | 3.65 |
| 4 | O1-C2-N3-C4 2°; C2-N3-C4-C5 -4°; O1-C2-C9-C10 -123°; C13-C14-C15-O16 -63°; C14-C15-O16-H32 75° | 4.09 |
| 5 | O1-C2-N3-C4 2°; C2-N3-C4-C5 -2°; O1-C2-C9-C10 -120°; C13-C14-C15-O16 180°; C14-C15-O16-H32 -43° | 4.87 |